Computed bond strengths (isolated molecules, 298.15 K, some bonds left out, from a machine-learned potential, ±1.9 kJ/mol)

**O=C(OCF)C(O)O**

bond	radicals formed	bond dissociation enthalpy (kJ/mol)
C-O	O=[C]C(O)O + [O]CF	398
C-F	[CH2]OC(=O)C(O)O + fluorine atom, [F]	480
C-C	O=[C]OCF + O[CH]O	376
C-O	O=C([CH]O)OCF + hydroxyl radical, [OH]	351
C-H	O=C(O[CH]F)C(O)O + hydrogen atom, [H]	427
C-H	O=C(OCF)[C](O)O + hydrogen atom, [H]	347
O-H	[O]C(O)C(=O)OCF + hydrogen atom, [H]	449

**O=C(OCO)C(O)CO**

bond	radicals formed	bond dissociation enthalpy (kJ/mol)
C-O	O=[C]C(O)CO + [O]CO	419
C-O	[O]C(=O)C(O)CO + [CH2]O	399
C-O	[CH2]OC(=O)C(O)CO + hydroxyl radical, [OH]	419
C-C	O=[C]OCO + O[CH]CO	376
C-O	O=C([CH]CO)OCO + hydroxyl radical, [OH]	380
C-C	O=C([CH]O)OCO + [CH2]O	307
C-O	[CH2]C(O)C(=O)OCO + hydroxyl radical, [OH]	403
C-H	O=C(O[CH]O)C(O)CO + hydrogen atom, [H]	410
O-H	[O]COC(=O)C(O)CO + hydrogen atom, [H]	447
C-H	O=C(OCO)[C](O)CO + hydrogen atom, [H]	355
O-H	[O]C(CO)C(=O)OCO + hydrogen atom, [H]	463
C-H	O=C(OCO)C(O)[CH]O + hydrogen atom, [H]	398
O-H	[O]CC(O)C(=O)OCO + hydrogen atom, [H]	448

**O=C(OCO)C(O)Cl**

bond	radicals formed	bond dissociation enthalpy (kJ/mol)
C-O	O=[C]C(O)Cl + [O]CO	423
C-O	[CH2]OC(=O)C(O)Cl + hydroxyl radical, [OH]	422
C-C	O=[C]OCO + O[CH]Cl	369
C-O	O=C([CH]Cl)OCO + hydroxyl radical, [OH]	378
C-Cl	O=C([CH]O)OCO + chlorine atom, [Cl]	288
C-H	O=C(O[CH]O)C(O)Cl + hydrogen atom, [H]	414
O-H	[O]COC(=O)C(O)Cl + hydrogen atom, [H]	450
C-H	O=C(OCO)[C](O)Cl + hydrogen atom, [H]	370
O-H	[O]C(Cl)C(=O)OCO + hydrogen atom, [H]	466

**O=C(OCO)C(O)F**

bond	radicals formed	bond dissociation enthalpy (kJ/mol)
C-O	O=[C]C(O)F + [O]CO	420
C-O	[CH2]OC(=O)C(O)F + hydroxyl radical, [OH]	422
C-C	O=[C]OCO + O[CH]F	380
C-O	O=C([CH]F)OCO + hydroxyl radical, [OH]	407
C-F	O=C([CH]O)OCO + fluorine atom, [F]	425
C-H	O=C(O[CH]O)C(O)F + hydrogen atom, [H]	414
O-H	[O]COC(=O)C(O)F + hydrogen atom, [H]	450
C-H	O=C(OCO)[C](O)F + hydrogen atom, [H]	379
O-H	[O]C(F)C(=O)OCO + hydrogen atom, [H]	455